Geometry and vibrations, computed (isolated molecules, Å, at the energy minimum)

COC(=O)CBC#N, C4H6BNO2

Vibrational wavenumbers, cm⁻¹: 37, 64, 82, 142, 167, 260, 272, 291, 395, 499, 613, 633, 758, 823, 870, 915, 958, 1051, 1129, 1187, 1203, 1221, 1272, 1318, 1414, 1481, 1497, 1507, 1803, 2244, 2684, 3021, 3070, 3110, 3154, 3186
Zero-point energy: 63.4 kcal/mol
Entropy at 298.15 K (vibrations below 60 cm^-1 counted as 60): 396.3 J/(mol K)
Rotational constants (GHz): 2.855, 1.624, 1.244

14
C4H6BNO2
H 0.054 -2.345 -2.279
H 0.844 0.992 2.695
O -1.044 1.533 -0.420
N 2.687 -0.521 -1.085
H -1.861 -0.693 -1.470
C -1.035 -0.840 -0.776
C 0.319 1.356 1.820
B 0.192 -1.447 -1.519
H -0.542 1.954 2.106
C -0.760 0.431 -0.031
H 0.979 1.949 1.194
C 1.617 -0.928 -1.271
O -0.105 0.183 1.112
H -1.346 -1.624 -0.074

COC(=O)CBC(=O)O, C4H7BO4

Vibrational wavenumbers, cm⁻¹: 38, 53, 66, 96, 149, 170, 226, 264, 313, 408, 500, 566, 606, 652, 691, 758, 830, 867, 917, 949, 1050, 1113, 1151, 1186, 1212, 1220, 1278, 1307, 1389, 1418, 1479, 1498, 1508, 1769, 1802, 2670, 3003, 3066, 3135, 3149, 3181, 3722
Zero-point energy: 73.5 kcal/mol
Entropy at 298.15 K (vibrations below 60 cm^-1 counted as 60): 421.9 J/(mol K)
Rotational constants (GHz): 2.410, 1.190, 0.997

16
C4H7BO4
O 0.896 -2.529 -0.407
H -2.067 -0.771 0.027
O -0.742 2.007 0.717
O 1.947 -0.996 0.853
B -0.490 -1.434 1.233
H -2.119 0.020 1.602
C 0.456 1.720 -1.600
C -0.798 0.922 0.200
C -1.453 -0.286 0.800
H 2.682 -1.290 0.296
O -0.248 0.632 -0.990
H -0.820 -2.221 2.058
H 1.269 2.048 -0.957
H -0.218 2.553 -1.776
H 0.838 1.330 -2.536
C 0.867 -1.704 0.478

COC(=O)CBC(F)(F)F, C4H6BF3O2

Vibrational wavenumbers, cm⁻¹: 4, 15, 41, 86, 150, 162, 213, 286, 288, 332, 378, 501, 521, 554, 613, 665, 757, 830, 871, 948, 987, 1050, 1081, 1130, 1142, 1176, 1187, 1220, 1262, 1309, 1387, 1409, 1480, 1497, 1509, 1803, 2692, 3034, 3068, 3085, 3151, 3183
Zero-point energy: 67.3 kcal/mol
Entropy at 298.15 K (vibrations below 60 cm^-1 counted as 60): 439.0 J/(mol K)
Rotational constants (GHz): 3.060, 0.523, 0.500

16
C4H6BF3O2
C 0.115 1.049 -0.566
H 2.594 1.923 -0.686
F -0.852 -3.233 1.502
F -2.575 -2.170 0.762
B -0.346 -1.405 -0.019
H -1.226 0.303 0.935
H -1.769 0.069 -0.713
H 1.482 3.277 -0.424
H 0.761 -1.732 -0.285
C -1.339 -2.581 0.432
O 0.234 1.404 -1.709
H 2.458 2.655 0.938
O 0.903 1.476 0.434
C 1.926 2.395 0.030
F -1.483 -3.481 -0.558
C -0.883 0.049 -0.073

COC(=O)CBc1ccc(N)cc1, C9H12BNO2

Vibrational wavenumbers, cm⁻¹: 19, 45, 56, 99, 132, 154, 168, 209, 282, 297, 354, 365, 401, 418, 429, 484, 497, 536, 630, 649, 687, 730, 744, 832, 835, 843, 848, 890, 902, 969, 982, 996, 1030, 1055, 1080, 1115, 1145, 1150, 1186, 1206, 1212, 1228, 1280, 1322, 1332, 1338, 1368, 1462, 1467, 1478, 1496, 1509, 1557, 1608, 1645, 1669, 1782, 2598, 3064, 3072, 3135, 3145, 3168, 3170, 3177, 3185, 3191, 3586, 3697
Zero-point energy: 126.4 kcal/mol
Entropy at 298.15 K (vibrations below 60 cm^-1 counted as 60): 474.9 J/(mol K)
Rotational constants (GHz): 1.730, 0.376, 0.354

25
C9H12BNO2
C 0.252 0.548 -0.876
C 0.264 0.403 4.063
C -0.654 1.201 -1.734
H -0.080 1.255 4.638
H 2.916 1.445 1.408
C -1.543 -0.894 -2.522
O 1.017 0.952 2.977
H 0.893 -0.241 4.672
C -1.534 0.506 -2.543
C 1.510 0.035 2.121
H -0.659 2.284 -1.757
H -2.573 -2.551 -3.096
H -2.216 1.034 -3.196
H 0.888 -1.409 -0.222
H 2.820 -0.076 0.490
H -3.192 -1.109 -3.695
H 1.153 2.560 -0.083
C 0.223 -0.861 -0.877
C -0.650 -1.570 -1.679
O 1.332 -1.150 2.259
N -2.382 -1.601 -3.361
C 2.242 0.698 0.994
H -0.653 -2.653 -1.663
B 1.201 1.368 -0.007
H -0.577 -0.174 3.688

COCBCC(F)(F)F, C4H8BF3O

Vibrational wavenumbers, cm⁻¹: 31, 72, 87, 99, 168, 194, 237, 311, 332, 402, 508, 534, 564, 576, 658, 674, 815, 864, 963, 983, 1025, 1096, 1108, 1168, 1187, 1218, 1231, 1248, 1283, 1301, 1348, 1390, 1434, 1445, 1485, 1500, 1516, 2647, 2936, 2958, 2996, 3053, 3053, 3095, 3141
Zero-point energy: 78.5 kcal/mol
Entropy at 298.15 K (vibrations below 60 cm^-1 counted as 60): 420.1 J/(mol K)
Rotational constants (GHz): 3.808, 0.627, 0.600

17
C4H8BF3O
C -0.440 1.035 -0.640
H 0.050 2.022 -0.671
H -2.877 1.875 -0.186
H -1.088 1.019 -1.533
H -2.727 1.721 1.579
C 1.873 -2.176 0.082
H -0.157 -1.683 0.429
H 1.345 -0.038 -1.756
H 0.972 -0.678 1.275
H -1.718 2.890 0.698
F 3.084 -1.605 -0.005
B 0.649 -0.066 -0.791
O -1.205 0.890 0.538
F 1.943 -3.082 1.068
C -2.181 1.900 0.658
C 0.797 -1.164 0.312
F 1.680 -2.860 -1.057

COCBCC1CCC1, C7H15BO

Vibrational wavenumbers, cm⁻¹: 11, 64, 75, 93, 151, 187, 195, 240, 308, 354, 404, 516, 551, 631, 644, 772, 790, 811, 907, 924, 937, 962, 974, 988, 1024, 1040, 1095, 1135, 1147, 1176, 1186, 1202, 1212, 1230, 1251, 1256, 1260, 1265, 1277, 1293, 1322, 1372, 1395, 1418, 1445, 1482, 1484, 1490, 1499, 1516, 1517, 2584, 2925, 2954, 2972, 2989, 3025, 3041, 3043, 3047, 3053, 3066, 3109, 3111, 3129, 3135
Zero-point energy: 132.5 kcal/mol
Entropy at 298.15 K (vibrations below 60 cm^-1 counted as 60): 431.7 J/(mol K)
Rotational constants (GHz): 4.789, 0.560, 0.538

24
C7H15BO
C 2.230 0.613 0.907
H -2.784 -1.659 0.797
H 3.892 1.857 -0.005
B -0.864 -0.604 0.824
C 2.953 1.926 0.540
H -3.090 -2.307 -2.709
H -2.490 -3.498 -1.532
H -0.653 -0.683 2.000
C -1.837 -1.670 0.232
H 1.381 3.384 -0.216
H -1.408 -2.668 0.431
O -2.083 -1.504 -1.150
H 1.748 2.012 -1.282
H 3.097 2.554 1.418
C -2.935 -2.505 -1.652
H -3.902 -2.495 -1.138
H -1.056 1.160 -0.344
H 0.114 0.079 -1.000
H 2.376 0.200 1.903
C 1.689 2.341 -0.243
H 2.430 -0.162 0.165
H 0.524 1.803 1.505
C -0.218 0.509 -0.048
C 0.888 1.318 0.596